## Enthalpies of homolysis of COC(=O)C=NOC(=O)CC#N, calculated (isolated molecules, 298.15 K, machine-learned potential, ±0.5 kcal/mol)

{"bond": "C-O", "radicals_formed": "[CH3] (methyl radical) + N#CCC(=O)ON=CC([O])=O", "enthalpy_of_homolysis_kcal_per_mol": 91.0}
{"bond": "C-O", "radicals_formed": "C[O] (methoxy radical) + N#CCC(=O)ON=C[C]=O", "enthalpy_of_homolysis_kcal_per_mol": 101.3}
{"bond": "C-C", "radicals_formed": "CO[C]=O + [CH]=NOC(=O)CC#N", "enthalpy_of_homolysis_kcal_per_mol": 95.3}
{"bond": "N-O", "radicals_formed": "COC(=O)C=[N] + N#CCC([O])=O", "enthalpy_of_homolysis_kcal_per_mol": 52.2}
{"bond": "C-O", "radicals_formed": "COC(=O)C=N[O] + N#CC[C]=O", "enthalpy_of_homolysis_kcal_per_mol": 69.3}
{"bond": "C-C", "radicals_formed": "COC(=O)C=NO[C]=O + [CH2]C#N", "enthalpy_of_homolysis_kcal_per_mol": 80.7}
{"bond": "C-C", "radicals_formed": "[CH2]C(=O)ON=CC(=O)OC + [C]#N", "enthalpy_of_homolysis_kcal_per_mol": 112.2}
{"bond": "C-H", "radicals_formed": "[CH2]OC(=O)C=NOC(=O)CC#N + [H] (hydrogen atom)", "enthalpy_of_homolysis_kcal_per_mol": 100.0}
{"bond": "C-H", "radicals_formed": "COC(=O)[C]=NOC(=O)CC#N + [H] (hydrogen atom)", "enthalpy_of_homolysis_kcal_per_mol": 106.0}
{"bond": "C-H", "radicals_formed": "COC(=O)C=NOC(=O)[CH]C#N + [H] (hydrogen atom)", "enthalpy_of_homolysis_kcal_per_mol": 91.0}